## Proton affinities of C=CCC(O)CN (computed, isolated molecules, 298.15 K, from a machine-learned potential, ±1.8 kJ/mol)

ion formed       atom  proton affinity (kJ/mol)
C=CCC(O)C[NH3+]  N     941